# Calculated geometry (isolated molecules, Å, at the energy minimum)

28
C8H15NO3S
C 0.2791 0.8073 -1.3766
N -0.8093 -0.1322 3.6366
H -1.6583 -0.5683 3.9650
O -2.5326 0.9050 2.1745
H -0.2796 0.2930 4.3838
O -0.5013 2.1969 2.8230
H 2.2359 1.7098 -1.7438
H -0.3314 -2.5672 -0.8307
H 0.0681 2.2725 0.2001
O 2.2088 -0.3044 -2.2067
C -0.0621 -0.6405 -1.7493
H -1.4325 1.4977 -0.2817
H 0.8091 -0.4947 -3.7290
H -0.0432 1.4516 -2.1972
H -0.7172 -1.7484 1.4785
H 1.0692 -1.6856 -0.2513
H 2.2109 0.6037 -0.3650
C -0.2541 0.3124 1.0491
C 0.0216 -1.5751 -0.5453
C -0.7837 -1.0557 0.6402
H -1.8378 -0.9577 0.3710
H -1.0518 -0.7065 -2.2051
C 1.0445 -0.9244 -2.7501
H 1.2596 -1.9852 -2.8727
S -1.1306 0.9675 2.4517
C 1.8102 0.7791 -1.3666
C -0.3712 1.3192 -0.0951
H 0.7797 0.2300 1.3929

Structure: NS(=O)(=O)[C@H]1CC[C@@H]2COC[C@@H]2C1